One bond to hydrogen stretched or pressed: calculated positions (Å) and forces (eV/Å, ±0.009); atoms in the order of the SMILES, hydrogens last

molecule,bond,relaxed length (Å),length (Å),"force on H, away from its neighbour (eV/Å)",energy above the relaxed shape (eV)
CC(=O)COC(=N)CS(C)(=O)=O,C1–H13,1.090,0.961,6.339,0.363
C#CCC(=O)CC(=O)C#CC,C6–H16,1.092,1.418,-4.482,0.991

CC(=O)COC(=N)CS(C)(=O)=O:

Positions:
C1 -0.534 -3.267 2.135
C2 -1.081 -2.045 1.454
O3 -2.006 -2.071 0.681
C4 -0.383 -0.741 1.811
O5 -0.720 0.298 0.912
C6 -0.208 0.143 -0.328
N7 0.624 -0.769 -0.596
C8 -0.784 1.187 -1.248
S9 0.425 1.992 -2.275
C10 1.543 2.714 -1.118
O11 1.131 0.978 -3.007
O12 -0.249 3.042 -2.973
H13 -0.299 -3.083 3.048
H14 0.378 -3.561 1.614
H15 -1.255 -4.076 2.084
H16 -0.729 -0.415 2.791
H17 0.696 -0.899 1.841
H18 0.911 -0.713 -1.570
H19 -1.474 0.729 -1.958
H20 -1.313 1.955 -0.688
H21 1.000 3.414 -0.489
H22 2.284 3.240 -1.714
H23 2.014 1.927 -0.534

Forces:
C1 -1.469 -1.139 -5.717
C2 -0.018 -0.090 -0.102
O3 -0.018 0.037 -0.013
C4 0.014 -0.020 0.009
O5 -0.007 0.020 0.019
C6 0.012 0.003 -0.026
N7 0.008 -0.001 -0.025
C8 -0.019 0.001 0.022
S9 0.016 -0.021 -0.002
C10 0.001 -0.008 0.029
O11 -0.009 0.018 0.003
O12 -0.006 0.010 -0.013
H13 1.535 1.211 6.030
H14 -0.030 -0.023 -0.105
H15 -0.003 -0.006 -0.103
H16 -0.004 0.008 0.008
H17 -0.008 0.005 -0.007
H18 -0.004 -0.006 0.027
H19 -0.007 0.002 0.001
H20 0.015 -0.014 -0.011
H21 0.002 -0.001 -0.002
H22 0.011 0.002 -0.011
H23 -0.013 0.010 -0.010

C#CCC(=O)CC(=O)C#CC:

Positions:
C1 -0.744 2.206 1.952
C2 -1.595 1.757 1.225
C3 -2.609 1.182 0.349
C4 -2.421 -0.303 0.063
O5 -3.377 -1.008 -0.157
C6 -1.012 -0.855 0.053
C7 -0.123 -0.163 -0.958
O8 -0.554 0.605 -1.789
C9 1.282 -0.510 -0.880
C10 2.442 -0.829 -0.778
C11 3.850 -1.191 -0.682
H12 -0.002 2.619 2.589
H13 -2.574 1.682 -0.622
H14 -3.607 1.313 0.761
H15 -1.052 -1.918 -0.185
H16 -0.431 -0.714 1.339
H17 4.426 -0.347 -0.309
H18 3.989 -2.032 -0.008
H19 4.239 -1.460 -1.662

Forces:
C1 -0.109 -0.028 -0.082
C2 0.098 0.094 0.105
C3 0.007 -0.015 -0.041
C4 0.131 0.094 0.283
O5 0.041 -0.047 -0.032
C6 1.417 0.370 3.243
C7 0.276 -0.028 0.379
O8 -0.122 0.014 -0.019
C9 -0.041 -0.014 -0.030
C10 0.045 -0.007 -0.011
C11 -0.018 -0.006 -0.019
H12 0.009 0.004 0.005
H13 -0.001 0.001 0.009
H14 -0.006 -0.005 0.002
H15 0.106 0.002 0.253
H16 -1.837 -0.438 -4.065
H17 0.008 0.007 0.011
H18 0.002 0.005 0.001
H19 -0.004 -0.001 0.006